# Geometry of CN(C)C(=O)CCC(=O)CC(=O)O, C8H13NO4 (calculated, isolated molecules, Å, at the energy minimum)

Rotational constants (GHz): 1.795, 0.353, 0.338

26
C8H13NO4
C 1.988 -0.624 2.576
O 0.829 0.849 -0.499
N 1.951 0.033 1.288
H 3.646 -0.838 0.418
H 3.925 0.709 1.237
H 1.028 -0.569 3.075
O -1.435 -1.375 -0.816
H 3.078 0.670 -0.327
H -1.724 -1.761 -2.481
H -0.531 0.718 2.286
H -1.073 1.122 -2.347
C 0.817 0.377 0.634
H -2.752 1.318 -1.920
C -1.985 0.568 -2.105
C -2.389 -0.223 -3.341
C 3.227 0.151 0.612
O -2.934 0.317 -4.264
H -0.636 -0.891 1.581
H 2.266 -1.675 2.467
C -1.663 -0.177 -0.838
H -1.538 1.685 0.201
O -2.079 -1.519 -3.360
H -2.601 0.481 0.929
H 2.731 -0.139 3.209
C -1.636 0.629 0.438
C -0.511 0.166 1.347